# Deprotonation enthalpies (computed, isolated molecules, 298.15 K, ±0.5 kcal/mol)

## CCC(N)C(=O)OCCl

ion formed: atom | deprotonation enthalpy (kcal/mol)
CC[C-](N)C(=O)OCCl: C | 364.2
CCC([NH-])C(=O)OCCl: N | 381.5

## CCC(N)C(=O)OCF

CC[C-](N)C(=O)OCF: C | 362.2
CCC([NH-])C(=O)OCF: N | 381.0

## CCC(N)C(=O)OCN(C)C

CC[C-](N)C(=O)OCN(C)C: C | 370.5
CCC([NH-])C(=O)OCN(C)C: N | 382.3

## CCC(N)C(=O)OCS

CCC(N)C(=O)OC[S-]: S | 343.9
CC[C-](N)C(=O)OCS: C | 367.8
CCC([NH-])C(=O)OCS: N | 381.8

## CCC(N)C(=O)OCSC

CC[C-](N)C(=O)OCSC: C | 365.4
CCC([NH-])C(=O)OCSC: N | 379.6

## CCC(N)C(=O)OCc1ccccc1

CC[C-](N)C(=O)OCc1ccccc1: C | 367.7
CCC([NH-])C(=O)OCc1ccccc1: N | 381.6

## CCCOC(=O)C(N)C(=O)O

CCCOC(=O)C(N)C(=O)[O-]: O | 332.4
CCCOC(=O)[C-](N)C(=O)O: C | 343.8

## CCCOC(=O)C(N)C(C)(C)C

CCCOC(=O)[C-](N)C(C)(C)C: C | 372.4
CCCOC(=O)C([NH-])C(C)(C)C: N | 385.3